Calculated positions (Å) and forces (eV/Å, ±0.009), distorted molecules. Atoms in the order of the SMILES, hydrogens last

CSc1cccc2ccccc12

Energy above the relaxed shape: 0.363 eV

atom x y z Fx Fy Fz
C1 -3.146 0.723 -0.237 0.907 0.956 -1.654
S2 -1.897 2.032 0.045 -0.567 0.087 0.264
C3 -0.432 1.204 -0.465 -0.647 -0.214 0.222
C4 0.118 1.569 -1.648 0.418 0.764 -2.154
C5 1.297 0.928 -2.177 -0.999 0.863 0.480
C6 1.867 -0.066 -1.451 0.273 -0.193 0.855
C7 1.346 -0.446 -0.179 -0.463 -0.862 0.342
C8 1.953 -1.510 0.597 0.428 0.944 -1.506
C9 1.435 -1.876 1.810 1.208 -0.392 -1.328
C10 0.306 -1.232 2.255 -1.741 -0.728 3.149
C11 -0.340 -0.262 1.565 -1.072 1.347 -0.308
C12 0.138 0.161 0.306 1.347 -0.407 0.109
H13 -2.905 -0.126 0.325 0.299 -1.259 0.798
H14 -4.084 1.117 0.065 -0.792 0.380 0.249
H15 -3.160 0.484 -1.316 -0.083 0.064 0.576
H16 -0.394 2.359 -2.268 0.687 -0.904 0.842
H17 1.716 1.297 -3.104 -0.011 -0.197 -0.018
H18 2.775 -0.552 -1.746 0.286 -0.146 -0.367
H19 2.857 -1.977 0.152 -0.696 0.241 0.537
H20 1.928 -2.675 2.325 -0.104 -0.168 0.505
H21 -0.120 -1.545 3.264 0.596 0.499 -1.396
H22 -1.218 0.285 1.970 0.728 -0.678 -0.194

O=C1NC(=O)[C@@H](c2ccc(C(F)(F)F)cc2)[C@H]1O

Energy above the relaxed shape: 2.366 eV

atom x y z Fx Fy Fz
O1 0.312 1.898 3.593 2.451 -2.637 -3.081
C2 0.975 1.258 2.718 -1.771 1.084 3.852
N3 1.510 -0.077 2.814 -3.219 6.158 1.868
C4 1.917 -0.464 1.669 3.758 -3.967 -4.995
O5 2.499 -1.535 1.483 -0.797 1.074 -0.086
C6 1.679 0.606 0.561 -2.284 -2.532 0.112
C7 0.430 0.071 -0.282 3.642 0.672 0.304
C8 -0.801 0.001 0.238 -3.634 -1.303 -2.681
C9 -1.928 -0.535 -0.579 5.921 0.709 0.903
C10 -1.557 -1.081 -1.808 -2.576 1.459 0.655
C11 -2.716 -1.552 -2.674 2.800 -3.557 6.598
F12 -3.826 -1.043 -2.340 -2.809 2.328 -0.394
F13 -2.393 -1.540 -3.850 0.237 0.714 -6.352
F14 -2.911 -2.890 -2.333 0.169 -0.375 -0.288
C15 -0.279 -0.982 -2.317 0.502 -0.196 0.226
C16 0.730 -0.413 -1.552 -0.322 -0.958 -0.492
C17 1.410 1.775 1.404 -3.158 2.230 -1.848
O18 0.359 2.663 0.796 1.561 -1.023 1.530
H19 1.465 -0.499 3.668 0.114 -1.953 2.240
H20 2.523 0.675 -0.077 0.703 0.040 -0.422
H21 -1.043 0.450 1.137 -0.400 0.661 1.780
H22 -2.829 -0.484 -0.099 -2.399 -0.223 0.386
H23 -0.086 -1.419 -3.282 0.204 0.098 -0.122
H24 1.741 -0.512 -1.923 0.050 0.452 0.130
H25 2.285 2.339 1.504 1.381 0.967 0.482
H26 0.049 3.154 1.573 -0.120 0.078 -0.304

C=C[C@@H](F)OC(=O)Cc1ccc(Cl)cc1

Energy above the relaxed shape: 11.321 eV

atom x y z Fx Fy Fz
C1 1.760 -2.617 2.386 -3.806 -1.819 -7.950
C2 0.640 -1.927 2.591 1.260 -5.560 -5.709
C3 -0.368 -2.394 1.524 -2.702 6.020 5.847
F4 -1.392 -3.052 2.020 -0.927 -1.598 1.219
O5 -1.013 -1.072 1.235 2.307 0.060 2.405
C6 -1.482 -0.887 0.104 -7.275 -2.342 -7.581
O7 -1.825 -1.846 -0.798 2.881 3.827 4.084
C8 -2.234 0.477 -0.222 13.271 3.371 10.111
C9 -0.725 1.277 -0.907 -2.855 0.009 1.628
C10 -0.547 1.112 -2.318 -4.698 -0.491 13.183
C11 0.365 1.765 -2.707 11.758 4.547 -13.149
C12 1.367 2.425 -2.151 -1.513 0.733 5.992
Cl13 2.657 3.097 -2.758 3.978 1.899 -3.192
C14 1.247 2.612 -0.785 0.761 4.155 4.003
C15 0.147 2.153 -0.100 -4.324 -4.910 0.728
H16 2.568 -2.529 2.834 7.047 0.789 4.901
H17 2.148 -3.233 1.221 -1.993 1.761 3.549
H18 0.558 -1.503 3.482 -1.510 2.255 3.319
H19 -0.208 -2.778 0.645 2.468 -2.208 -4.614
H20 -2.871 0.305 -0.841 -7.588 -1.481 -7.188
H21 -2.427 1.126 0.819 0.042 -1.863 -3.055
H22 -1.107 0.566 -2.770 -6.415 -6.188 -5.505
H23 0.728 1.617 -3.860 -1.402 0.349 2.023
H24 1.778 3.532 -0.123 -0.492 -2.863 -2.221
H25 -0.212 1.965 1.061 1.727 1.551 -2.830

CC(=O)/C=C\C(=O)OCNC(C)=O

Energy above the relaxed shape: 3.513 eV

atom x y z Fx Fy Fz
C1 2.221 0.590 -2.179 4.612 1.485 -2.247
C2 1.352 -0.345 -1.766 -12.467 5.477 6.301
O3 0.072 0.361 -1.171 5.186 -2.936 -2.424
C4 1.160 -1.667 -1.678 2.182 -3.462 -1.486
C5 0.446 -2.462 -0.878 -0.580 0.054 0.493
C6 -0.513 -1.960 0.149 0.156 0.263 0.177
O7 -1.707 -2.110 0.072 0.042 -0.086 -0.097
O8 0.119 -1.390 1.177 -0.010 -0.114 -0.019
C9 -0.767 -0.797 2.160 -0.006 0.023 -0.044
N10 -1.432 0.346 1.654 -0.026 0.003 0.028
C11 -0.778 1.558 1.606 0.002 -0.016 -0.068
C12 -1.457 2.603 0.765 -0.034 0.023 -0.002
O13 0.261 1.752 2.202 0.033 0.012 0.051
H14 3.130 0.311 -1.649 0.800 0.434 -0.302
H15 2.044 1.655 -2.076 -0.664 -0.387 0.296
H16 2.366 0.337 -3.230 0.716 0.388 -0.391
H17 1.847 -2.101 -2.392 0.053 -1.181 -0.080
H18 0.518 -3.537 -0.962 -0.055 0.052 -0.188
H19 -1.488 -1.546 2.467 0.000 -0.002 0.005
H20 -0.110 -0.502 2.968 0.011 0.004 0.010
H21 -2.161 0.179 0.981 0.017 0.003 -0.011
H22 -1.149 2.451 -0.270 0.015 -0.027 -0.004
H23 -1.136 3.586 1.094 -0.003 -0.013 -0.002
H24 -2.541 2.525 0.819 0.019 0.002 0.004

COC[C@@H](F)C[C@@H]1CO1

Energy above the relaxed shape: 4.124 eV

atom x y z Fx Fy Fz
C1 -2.459 -0.789 1.090 -2.705 4.845 -8.616
O2 -1.698 -0.643 -0.162 -0.708 1.241 0.894
C3 -1.265 0.749 -0.339 2.198 -3.628 6.207
C4 -0.191 0.706 -1.347 -4.861 -4.984 -2.202
F5 0.075 1.934 -1.485 2.402 5.859 -1.778
C6 0.980 -0.146 -1.101 -1.895 0.379 5.061
C7 1.834 0.465 0.022 -2.610 -11.006 1.273
C8 2.574 -0.571 0.907 -0.928 4.147 -0.983
O9 1.237 -0.061 1.258 2.409 0.366 0.784
H10 -1.934 -0.717 1.846 5.509 1.428 7.230
H11 -2.821 -1.677 1.088 -2.577 -5.817 -0.416
H12 -3.279 -0.057 1.048 0.225 -0.202 0.382
H13 -2.060 1.440 -0.416 -0.802 0.657 -0.776
H14 -0.685 0.991 0.781 -1.624 -0.105 -2.943
H15 -0.805 0.239 -2.287 1.648 1.150 1.331
H16 1.544 -0.167 -1.863 3.958 0.244 -6.233
H17 0.671 -1.197 -1.017 0.079 0.457 0.964
H18 2.011 1.394 0.016 1.665 6.901 0.067
H19 3.539 -0.266 1.345 -1.055 0.340 0.665
H20 2.599 -1.554 0.623 -0.329 -2.274 -0.909

NC(=O)COC=O

Energy above the relaxed shape: 0.389 eV

atom x y z Fx Fy Fz
N1 0.779 0.377 1.799 -0.376 -0.359 -1.334
C2 1.270 -0.212 0.698 4.164 -1.773 -0.837
O3 2.480 -0.681 0.598 -4.517 1.815 0.504
C4 0.368 -0.342 -0.524 -0.372 -0.091 1.188
O5 -0.921 0.226 -0.203 -0.614 0.061 -0.343
C6 -1.826 0.245 -1.217 3.229 -2.125 -2.488
O7 -1.563 -0.214 -2.334 -0.972 1.192 2.424
H8 -0.176 0.675 1.814 -0.069 0.093 0.111
H9 1.372 0.446 2.577 0.583 0.121 0.973
H10 0.795 0.177 -1.346 0.428 0.469 -0.652
H11 0.283 -1.390 -0.791 -0.116 -0.073 0.038
H12 -2.731 0.671 -0.909 -1.370 0.670 0.416

C#CCN(S)C(=O)O

Energy above the relaxed shape: 0.167 eV

atom x y z Fx Fy Fz
C1 1.382 -0.263 2.313 -1.524 -1.075 -1.894
C2 0.700 -0.722 1.392 2.103 1.453 3.244
C3 -0.062 -1.199 0.284 -1.135 -0.379 -0.776
N4 -0.109 -0.193 -0.775 1.401 -0.346 -0.639
S5 1.338 0.083 -1.694 -0.791 -0.068 0.609
C6 -1.164 0.644 -0.782 -1.218 1.208 -1.037
O7 -2.160 0.520 -0.098 0.522 0.051 -0.069
O8 -1.061 1.637 -1.740 0.203 -0.935 0.918
H9 1.920 0.082 3.167 -0.018 0.005 -0.152
H10 0.411 -2.103 -0.105 -0.260 0.057 -0.111
H11 -1.126 -1.381 0.554 0.824 -0.082 -0.025
H12 1.966 0.819 -0.760 0.060 -0.014 -0.063
H13 -1.896 2.104 -1.661 -0.167 0.128 -0.005

CO[C@@](O)(CO)CCCl

Energy above the relaxed shape: 3.653 eV

atom x y z Fx Fy Fz
C1 1.291 -0.439 -1.712 -2.203 -0.614 -5.236
O2 1.120 0.151 -0.540 -2.162 -0.297 4.177
C3 0.097 -0.417 0.330 -1.027 -0.631 1.932
O4 0.250 -1.934 0.596 -3.584 3.346 -3.763
C5 0.280 0.290 1.677 3.831 0.946 -0.114
O6 1.597 -0.213 2.333 0.200 2.920 -4.041
C7 -1.406 -0.220 -0.092 8.392 0.613 -9.473
C8 -1.652 1.197 -0.705 -2.399 -4.613 1.516
Cl9 -2.029 2.180 0.602 -1.298 2.373 2.009
H10 2.208 -0.029 -2.091 0.275 -0.030 -0.699
H11 1.268 -1.515 -1.815 0.543 -0.512 1.040
H12 0.367 -0.240 -2.504 2.087 0.299 1.543
H13 0.961 -1.805 1.116 4.180 -0.372 3.279
H14 0.423 1.455 1.521 -0.790 -2.521 0.516
H15 -0.396 -0.045 2.408 -1.405 0.162 0.523
H16 2.190 0.320 1.640 -1.061 -2.076 2.563
H17 -1.187 -0.927 -1.114 -2.006 1.217 2.601
H18 -2.006 -0.509 0.592 -4.251 -2.258 4.234
H19 -0.814 1.583 -1.097 2.715 0.979 -2.158
H20 -2.495 0.971 -1.345 -0.036 1.070 -0.448